## Computed tautomeric equilibria (gas phase, 298.15 K, ±0.5 kcal/mol)

tautomer A: tautomer B; ΔH (A to B) (kcal/mol); ΔG (A to B) (kcal/mol); B at equilibrium (%)
C=CC(=O)CC(O)=CCOC: C=CC(O)=CC(=O)CCOC; -13.5; -12.5; >99
C=CC(=O)CC(=O)CCOC: C=CC(O)=CC(=O)CCOC; -4.9; -3.9; >99
C=CC(O)=CC(O)=CCOC: C=CC(O)=CC(=O)CCOC; -13.2; -13.1; >99
C=CC(=O)C=C(O)CCOC: C=CC(O)=CC(=O)CCOC; -1.1; -0.9; 83
C=CCC(=O)CC(=O)C1CO1: C=CCC(=O)C=C(O)C1CO1; -3.1; -2.7; 99
CC=CC(O)=CC(=O)C1CO1: C=CCC(=O)C=C(O)C1CO1; 6.6; 6.6; <1
CC=CC(O)=CC(O)=C1CO1: C=CCC(=O)C=C(O)C1CO1; -24.9; -23.8; >99
C=CCC(O)=CC(O)=C1CO1: C=CCC(=O)C=C(O)C1CO1; -27.9; -26.9; >99
C=CCC(O)=CC=O: C=CCC(=O)C=CO; -0.1; -0.3; 62
CC=CC(O)=CC=O: C=CCC(=O)C=CO; 5.6; 5.2; <1
CC=CC(=O)C=CO: C=CCC(=O)C=CO; 5.0; 4.9; <1
C=CCC(=O)CC=O: C=CCC(=O)C=CO; -4.9; -3.6; >99
C=CCC(=O)CC(=O)CN(C)C: C=CCC(O)=CC(=O)CN(C)C; -2.8; -2.0; 97
C=CCC(=O)CC(O)=CN(C)C: C=CCC(O)=CC(=O)CN(C)C; -9.1; -8.2; >99
CC=CC(=O)CC(=O)CN(C)C: C=CCC(O)=CC(=O)CN(C)C; 1.4; 2.2; 3
C=CCC(O)=CC(O)=CN(C)C: C=CCC(O)=CC(=O)CN(C)C; -12.4; -11.9; >99
C=CCCC(=O)CC(O)=C1CO1: C=CCCC(=O)C=C(O)C1CO1; -23.1; -22.0; >99
C=CCC=C(O)CC(=O)C1CO1: C=CCCC(=O)C=C(O)C1CO1; -12.0; -11.5; >99
C=CCC=C(O)CC(O)=C1CO1: C=CCCC(=O)C=C(O)C1CO1; -33.7; -32.9; >99
C=CCC=C(O)C=C(O)C1CO1: C=CCCC(=O)C=C(O)C1CO1; -15.5; -15.7; >99
C=CCC=C(O)C=C(O)[N+](=O)[O-]: C=CCCC(=O)C=C(O)[N+](=O)[O-]; -10.4; -10.3; >99
C=CCCC(=O)CC(=O)[N+](=O)[O-]: C=CCCC(=O)C=C(O)[N+](=O)[O-]; 1.8; 2.7; 1
C=CCC=C(O)CC(=O)[N+](=O)[O-]: C=CCCC(=O)C=C(O)[N+](=O)[O-]; -7.5; -6.7; >99
C=CCCC(O)=CC(=O)[N+](=O)[O-]: C=CCCC(=O)C=C(O)[N+](=O)[O-]; 4.9; 4.9; <1
CC#CC=C(O)CC(=O)[SiH3]: CC#CCC(=O)C=C(O)[SiH3]; -9.1; -8.7; >99
CC#CCC(=O)CC(=O)[SiH3]: CC#CCC(=O)C=C(O)[SiH3]; -5.7; -5.1; >99
CC#CCC(O)=CC(=O)[SiH3]: CC#CCC(=O)C=C(O)[SiH3]; -2.1; -1.9; 96
CC#CC=C(O)C=C(O)[SiH3]: CC#CCC(=O)C=C(O)[SiH3]; -6.7; -6.8; >99
CC#CC=C(O)CC(=O)c1ccc(C#N)cc1: CC#CCC(=O)C=C(O)c1ccc(C#N)cc1; -7.5; -7.5; >99
CC#CCC(O)=CC(=O)c1ccc(C#N)cc1: CC#CCC(=O)C=C(O)c1ccc(C#N)cc1; 0.2; 0.1; 44
CC#CCC(=O)CC(=O)c1ccc(C#N)cc1: CC#CCC(=O)C=C(O)c1ccc(C#N)cc1; -3.0; -2.7; 99
CC#CC=C(O)C=C(O)c1ccc(C#N)cc1: CC#CCC(=O)C=C(O)c1ccc(C#N)cc1; -8.2; -8.2; >99
CC#CC=C(O)CC=O: CC#CCC(=O)C=CO; -7.1; -6.0; >99
CC#CCC(O)=CC=O: CC#CCC(=O)C=CO; -0.1; -0.2; 59
CC#CC=C(O)C=CO: CC#CCC(=O)C=CO; -7.6; -7.5; >99
CC#CCC(=O)CC=O: CC#CCC(=O)C=CO; -4.2; -3.1; >99
C=C(O)C(=O)C=C(O)CC(C)(C)C: CC(=O)C(O)=CC(=O)CC(C)(C)C; -5.4; -6.2; >99
CC(=O)C(=O)C=C(O)CC(C)(C)C: CC(=O)C(O)=CC(=O)CC(C)(C)C; -0.2; -0.1; 55
C=C(O)C(O)=CC(O)=CC(C)(C)C: CC(=O)C(O)=CC(=O)CC(C)(C)C; -27.7; -27.5; >99
CC(=O)C(=O)CC(=O)CC(C)(C)C: CC(=O)C(O)=CC(=O)CC(C)(C)C; -3.3; -2.6; 99
C=C(O)C(=O)C=C(O)CCC(=O)O: CC(=O)C(O)=CC(=O)CCC(=O)O; -8.0; -8.8; >99
C=C(O)C(O)=CC(=O)CCC(=O)O: CC(=O)C(O)=CC(=O)CCC(=O)O; -8.8; -9.5; >99
C=C(O)C(O)=CC(O)=CC=C(O)O: CC(=O)C(O)=CC(=O)CCC(=O)O; -47.3; -47.5; >99
CC(O)C(=O)C=C(O)C=CC(=O)O: CC(=O)C(O)=CC(=O)CCC(=O)O; -10.7; -11.0; >99
C=C(O)C(O)=CC(=O)Cc1ccco1: CC(=O)C(O)=CC(=O)Cc1ccco1; -8.3; -9.0; >99
C=C(O)C(=O)C=C(O)Cc1ccco1: CC(=O)C(O)=CC(=O)Cc1ccco1; -5.0; -5.8; >99
CC(=O)C(=O)CC(O)=Cc1ccco1: CC(=O)C(O)=CC(=O)Cc1ccco1; -8.0; -7.4; >99
C=C(O)C(=O)CC(=O)Cc1ccco1: CC(=O)C(O)=CC(=O)Cc1ccco1; -7.8; -8.1; >99